# Geometry and vibrations (calculated, isolated molecules, Å, at the energy minimum)

## CC(=O)C1=C[C@H]1P(C)C, C7H11OP

Harmonic vibrations (cm^-1): 38, 42, 67, 98, 150, 179, 197, 206, 210, 264, 297, 364, 447, 564, 587, 644, 686, 716, 728, 765, 829, 877, 892, 928, 964, 970, 1027, 1044, 1046, 1154, 1255, 1293, 1315, 1331, 1396, 1466, 1468, 1474, 1477, 1481, 1481, 1734, 1784, 3022, 3024, 3036, 3048, 3110, 3110, 3120, 3125, 3130, 3167, 3283
Zero-point energy: 100.2 kcal/mol
Entropy at 298.15 K (vibrations below 60 cm^-1 counted as 60): 449.1 J/(mol K)
Rotational constants (GHz): 2.796, 0.775, 0.649

20
CC(=O)C1=C[C@H]1P(C)C
H 3.7250 -0.7575 -0.3273
H 3.6312 0.3544 -1.6840
O 2.0481 1.6235 0.6762
H -2.9171 -1.9054 -0.5448
H 4.3369 0.9056 -0.1408
P -1.2555 -0.7795 0.8308
H 0.7051 -1.7560 -2.1100
C 1.0648 0.0139 -0.6928
C 3.5716 0.2870 -0.5982
C 2.2139 0.7315 -0.1300
C -0.4358 -0.1080 -0.6598
H -0.6026 1.2229 2.0246
C -2.9347 -1.0550 0.1356
H -3.6283 -1.2848 0.9440
H -2.0515 1.5349 1.0509
H -1.0110 0.6344 -1.2166
C -1.5567 0.8099 1.6997
H -3.2985 -0.1766 -0.4006
C 0.5747 -0.9318 -1.4338
H -2.1794 0.6365 2.5769

## CC(=O)[C@H]1C=C1C1CCC1, C9H12O

Harmonic vibrations (cm^-1): 34, 42, 76, 121, 132, 185, 234, 268, 367, 471, 495, 537, 610, 640, 709, 717, 787, 818, 870, 916, 939, 950, 952, 987, 991, 1030, 1038, 1055, 1085, 1121, 1168, 1208, 1214, 1247, 1255, 1259, 1276, 1283, 1356, 1372, 1396, 1472, 1481, 1483, 1492, 1516, 1760, 1856, 3039, 3062, 3071, 3074, 3079, 3089, 3108, 3122, 3131, 3144, 3163, 3302
Zero-point energy: 116.7 kcal/mol
Entropy at 298.15 K (vibrations below 60 cm^-1 counted as 60): 424.9 J/(mol K)
Rotational constants (GHz): 2.297, 0.844, 0.762

22
CC(=O)[C@H]1C=C1C1CCC1
C -0.0471 2.0982 -0.5786
H 1.5288 -0.2447 0.4443
H -0.7381 -1.2124 1.5446
C -1.1164 1.0547 -0.6190
H -0.3662 2.8310 1.4066
H -1.9453 1.2092 0.0679
H -1.7520 0.4333 -2.9027
C 1.4427 -1.2598 0.0597
C 1.1422 -2.2712 1.1860
C -0.2557 3.2281 0.3966
C -0.7248 -0.3571 -1.0127
C 0.0102 -1.5078 -0.4806
C -0.3606 -2.0298 0.9306
O 0.9363 2.0346 -1.2881
H 0.0089 -2.3219 -1.2052
H -1.1809 3.7540 0.1575
H 0.5832 3.9153 0.3560
C -1.3539 0.3123 -1.9144
H 1.5297 -2.0579 2.1786
H 2.2701 -1.4548 -0.6169
H 1.4332 -3.2803 0.8989
H -1.0443 -2.8731 0.9906

## CC(=O)[C@H]1C=C1Cl, C5H5ClO

Harmonic vibrations (cm^-1): 58, 103, 134, 236, 318, 358, 490, 523, 550, 637, 714, 790, 870, 973, 1009, 1034, 1073, 1173, 1279, 1337, 1397, 1470, 1482, 1761, 1796, 3046, 3114, 3121, 3168, 3311
Zero-point energy: 53.4 kcal/mol
Entropy at 298.15 K (vibrations below 60 cm^-1 counted as 60): 363.7 J/(mol K)
Rotational constants (GHz): 4.363, 1.232, 1.176

12
CC(=O)[C@H]1C=C1Cl
C 0.2579 0.7987 -1.3223
H 0.9143 1.2673 -2.0478
O 2.2907 0.3960 -0.1414
C -0.9180 -1.1431 0.6793
C -1.0545 -0.0356 1.3196
Cl -1.5929 -2.5199 -0.0084
C 1.0855 0.2681 -0.1797
C 0.3747 -0.4409 0.9301
H -0.4732 1.5216 -0.9604
H -0.3012 -0.0103 -1.7936
H -1.6349 0.7077 1.8293
H 1.0516 -0.8095 1.6952

## CC(=O)[C@H]1C=C1S, C5H6OS

Harmonic vibrations (cm^-1): 60, 96, 134, 173, 249, 297, 381, 477, 516, 547, 637, 675, 790, 894, 955, 998, 1010, 1036, 1075, 1167, 1278, 1331, 1396, 1470, 1481, 1752, 1779, 2711, 3044, 3110, 3112, 3167, 3307
Zero-point energy: 58.8 kcal/mol
Entropy at 298.15 K (vibrations below 60 cm^-1 counted as 60): 374.5 J/(mol K)
Rotational constants (GHz): 4.191, 1.249, 1.201

13
CC(=O)[C@H]1C=C1S
C -0.6692 -0.1166 1.5461
H 2.7772 -0.6486 -0.5910
O -1.2708 -2.0186 0.2393
H -1.0354 -0.7205 2.3696
C 0.9268 0.6266 -0.9437
C -0.2031 1.2235 -1.1424
H -0.4289 -0.9121 -1.8633
H -1.2513 0.8024 1.4726
C -0.7846 -0.9070 0.2671
S 2.6298 0.6700 -0.7538
C -0.2746 -0.2818 -0.9915
H -0.7811 2.1053 -1.3354
H 0.3651 0.1773 1.7265

## CC(=O)[C@H]1C=C1c1ccc(Cl)cc1, C11H9ClO

Harmonic vibrations (cm^-1): 43, 45, 47, 98, 135, 146, 244, 247, 294, 310, 407, 422, 428, 500, 521, 548, 560, 629, 648, 696, 739, 751, 794, 842, 851, 890, 971, 986, 990, 1007, 1035, 1037, 1071, 1118, 1118, 1134, 1192, 1232, 1278, 1303, 1325, 1333, 1394, 1430, 1469, 1482, 1523, 1610, 1639, 1755, 1829, 3043, 3111, 3111, 3166, 3191, 3193, 3216, 3217, 3293
Zero-point energy: 103.8 kcal/mol
Entropy at 298.15 K (vibrations below 60 cm^-1 counted as 60): 463.9 J/(mol K)
Rotational constants (GHz): 1.889, 0.298, 0.277

22
CC(=O)[C@H]1C=C1c1ccc(Cl)cc1
C -0.7948 -0.5233 0.6724
H -2.2262 -1.8479 -1.9056
H 1.4534 -1.8191 1.3724
H 2.2474 2.8635 -0.0217
Cl 4.7251 1.6745 0.6644
C -2.0218 -0.7946 -2.0999
C 0.5473 0.0011 0.6775
H -2.4176 -0.5136 -3.0701
C -2.6613 0.0671 -1.0391
C 2.0619 1.8434 0.2789
C 0.7752 1.3211 0.2845
C 2.9156 -0.2850 1.0643
H 3.7570 -0.8915 1.3639
O -3.5005 0.9008 -1.3121
C -1.6781 -1.4526 0.8501
H -2.7515 0.5250 1.0675
C 1.6285 -0.7970 1.0667
C -2.2206 -0.1217 0.3743
H -0.9379 -0.6746 -2.0883
C 3.1200 1.0340 0.6695
H -0.0628 1.9357 -0.0150
H -1.9584 -2.4454 1.1455

## CC(=O)[C@H]1C=C1c1cccs1, C9H8OS

Harmonic vibrations (cm^-1): 48, 50, 60, 131, 143, 187, 251, 340, 392, 466, 497, 512, 547, 579, 627, 674, 697, 722, 760, 793, 835, 856, 875, 924, 988, 1007, 1036, 1059, 1071, 1098, 1124, 1208, 1255, 1277, 1331, 1382, 1394, 1459, 1470, 1481, 1550, 1755, 1834, 3044, 3112, 3112, 3166, 3216, 3231, 3254, 3297
Zero-point energy: 88.9 kcal/mol
Entropy at 298.15 K (vibrations below 60 cm^-1 counted as 60): 432.6 J/(mol K)
Rotational constants (GHz): 2.171, 0.545, 0.492

19
CC(=O)[C@H]1C=C1c1cccs1
C 0.2816 -1.8766 -0.1317
H -0.8033 -1.3299 -2.7074
C 0.9308 -0.5110 -0.1198
S 1.8806 2.0655 0.1754
H -0.5402 2.8944 2.7066
C 0.8318 0.7476 0.5414
H 1.4342 4.0865 1.4551
H -1.3914 -0.1090 -1.5971
C 1.4213 -1.3518 -0.9742
H 0.4800 -2.5674 0.6833
H -2.4973 -1.3903 -2.1571
C -1.0895 -2.0377 -0.7009
C 0.0746 2.4296 1.9524
C -0.0806 1.0930 1.5098
H 2.1295 -1.6110 -1.7370
C 1.0990 3.0730 1.3137
H -0.8244 0.4015 1.8759
O -1.8595 -2.8445 -0.2213
C -1.4771 -1.1621 -1.8670